# Calculated reaction thermochemistry (isolated molecules, 298.15 K, machine-learned potential, ±3 kJ/mol)

{"reaction": "CC(=O)NCCC(C)C#N + methane, C -> ethane, CC + CC(=O)NCCCC#N", "heat_of_reaction_kj_per_mol": 15.5}
{"reaction": "CS(=O)(=O)CC(=O)Nc1cccc(O)c1 + chlorine, ClCl -> O=C(CS(=O)(=O)CCl)Nc1cccc(O)c1 + hydrogen chloride, Cl", "heat_of_reaction_kj_per_mol": -89.4}
{"reaction": "CC(=O)Oc1cnccc1C=O + water, O -> acetic acid, CC(=O)O + O=Cc1ccncc1O", "heat_of_reaction_kj_per_mol": -35.5}
{"reaction": "C#CCNS(=O)(=O)CC=O + methylamine, CN -> C#CCNS(=O)(=O)CC=NC + water, O", "heat_of_reaction_kj_per_mol": -28.8}
{"reaction": "COCNC(=O)c1cccc(Cl)c1 + chlorine, ClCl -> COCNC(=O)c1ccc(Cl)c(Cl)c1 + hydrogen chloride, Cl", "heat_of_reaction_kj_per_mol": -113.1}
{"reaction": "NC(=O)c1ccc2ccc(S)cc2n1 + methane, C -> Cc1ccc2ccc(S)cc2n1 + formamide, NC=O", "heat_of_reaction_kj_per_mol": 43.9}
{"reaction": "O=P(O)(O)OP(=O)(O)OCCF + chlorine, ClCl -> O=P(O)(O)OP(=O)(O)OCC(F)Cl + hydrogen chloride, Cl", "heat_of_reaction_kj_per_mol": -117.2}
{"reaction": "O=C1CC(C(F)(F)F)CCN1O + chlorine, ClCl -> O=C1CC(C(F)(F)F)C(Cl)CN1O + hydrogen chloride, Cl", "heat_of_reaction_kj_per_mol": -109.0}